**Conformers (computed, gas phase, atoms numbered as in the SMILES, hydrogens last, from a machine-learned potential, ±0.004 eV)**

**O=[N+]([O-])c1ccnc(C(F)F)n1**

conformer: shape | ΔE (eV)
- 1: O1-N2-C4-C5 -179°; N7-C8-C9-F10 58° | 0.000
- 2: O1-N2-C4-C5 -180°; N7-C8-C9-F10 120° | 0.010

**CS(=O)(=O)[C@@H]1CCC[C@H](NS(=O)(=O)[C@@H]2CCCN2)CS1**

- 1: C1-S2-C5-C6 -170°; C8-C9-N10-S11 147°; C9-N10-S11-O12 148°; N10-S11-C14-C15 170° | 0.000
- 2: C1-S2-C5-C6 -179°; C8-C9-N10-S11 171°; C9-N10-S11-O12 -125°; N10-S11-C14-C15 61° | 0.011
- 3: C1-S2-C5-C6 -173°; C8-C9-N10-S11 154°; C9-N10-S11-O12 18°; N10-S11-C14-C15 177° | 0.031
- 4: C1-S2-C5-C6 -169°; C8-C9-N10-S11 77°; C9-N10-S11-O12 -88°; N10-S11-C14-C15 167° | 0.104
- 5: C1-S2-C5-C6 -48°; C8-C9-N10-S11 127°; C9-N10-S11-O12 -42°; N10-S11-C14-C15 173° | 0.165

**O=C(O)COC(=O)/C=C/c1ccc(F)cc1**

- 1: O1-C2-O3-H17 0°; O1-C2-C4-O5 6°; C2-C4-O5-C6 74°; C4-O5-C6-O7 4°; O5-C6-C8-C9 -180° | 0.000
- 2: O1-C2-O3-H17 0°; O1-C2-C4-O5 -6°; C2-C4-O5-C6 -74°; C4-O5-C6-O7 -4°; O5-C6-C8-C9 -4° | 0.029
- 3: O1-C2-O3-H17 3°; O1-C2-C4-O5 -169°; C2-C4-O5-C6 70°; C4-O5-C6-O7 1°; O5-C6-C8-C9 -180° | 0.032
- 4: O1-C2-O3-H17 -3°; O1-C2-C4-O5 168°; C2-C4-O5-C6 -70°; C4-O5-C6-O7 -1°; O5-C6-C8-C9 -2° | 0.061

**CN(C)[C@@H]1CCC(=O)[C@@H](C(N)=O)C1**

- 1: C1-N2-C4-C5 -61°; C7-C9-C10-N11 5°; C9-C10-N11-H26 -178°; hydrogen bond N11-H···O8 1.91 Å | 0.000
- 2: C1-N2-C4-C5 70°; C7-C9-C10-N11 -51°; C9-C10-N11-H26 -180° | 0.088
- 3: C1-N2-C4-C5 -59°; C7-C9-C10-N11 -48°; C9-C10-N11-H26 -176° | 0.106
- 4: C1-N2-C4-C5 -63°; C7-C9-C10-N11 -47°; C9-C10-N11-H26 20°; hydrogen bond N11-H···O8 2.00 Å | 0.163